Calculated vibrations (isolated molecules, harmonic):

C=C(C)C#[N+][O-], C4H5NO

Frequencies (harmonic, cm-1): 65, 111, 187, 370, 438, 472, 475, 503, 693, 726, 927, 953, 1032, 1074, 1228, 1403, 1426, 1450, 1487, 1502, 1671, 2360, 3047, 3117, 3143, 3164, 3263
Zero-point energy: 217.0 kJ/mol
Entropy at 298.15 K (vibrations below 60 cm^-1 counted as 60): 338.5 J/(mol K)
Rotational constants (GHz): 9.292, 1.952, 1.629

C=CCC#[N+][O-], C4H5NO

Frequencies (harmonic, cm-1): 50, 82, 173, 301, 481, 485, 557, 562, 792, 934, 945, 957, 1013, 1080, 1243, 1321, 1330, 1404, 1454, 1478, 1699, 2400, 3043, 3076, 3154, 3172, 3249
Zero-point energy: 217.9 kJ/mol
Entropy at 298.15 K (vibrations below 60 cm^-1 counted as 60): 340.6 J/(mol K)
Rotational constants (GHz): 8.930, 2.007, 1.655

COC(=O)C#[N+][O-], C3H3NO3

Frequencies (harmonic, cm-1): 54, 72, 152, 197, 295, 431, 477, 516, 586, 733, 857, 1009, 1186, 1209, 1250, 1456, 1492, 1498, 1506, 1787, 2329, 3073, 3159, 3195
Zero-point energy: 170.6 kJ/mol
Entropy at 298.15 K (vibrations below 60 cm^-1 counted as 60): 357.2 J/(mol K)
Rotational constants (GHz): 10.503, 1.277, 1.147

COc1ccc(C#[N+][O-])cc1, C8H7NO2

Frequencies (harmonic, cm-1): 36, 51, 101, 184, 244, 263, 342, 376, 402, 419, 458, 489, 508, 523, 644, 660, 723, 821, 824, 847, 955, 980, 1029, 1076, 1120, 1129, 1183, 1196, 1214, 1290, 1328, 1336, 1410, 1450, 1482, 1508, 1517, 1557, 1615, 1659, 2392, 3027, 3098, 3165, 3201, 3203, 3216, 3228
Zero-point energy: 355.8 kJ/mol
Entropy at 298.15 K (vibrations below 60 cm^-1 counted as 60): 411.5 J/(mol K)
Rotational constants (GHz): 4.806, 0.459, 0.420

CP(C)C#[N+][O-], C3H6NOP

Frequencies (harmonic, cm-1): 55, 90, 198, 211, 254, 296, 312, 480, 521, 536, 687, 726, 836, 895, 927, 976, 1321, 1335, 1347, 1464, 1469, 1475, 1482, 2296, 3039, 3041, 3130, 3130, 3143, 3144
Zero-point energy: 232.2 kJ/mol
Entropy at 298.15 K (vibrations below 60 cm^-1 counted as 60): 366.2 J/(mol K)
Rotational constants (GHz): 5.906, 1.491, 1.313